**Reaction enthalpies from bond strengths, calculated (gas phase, 298.15 K, bond dissociation enthalpies in kcal/mol, machine-learned potential, ±0.5 kcal/mol)**

NCc1cscc1Cc1ccccc1 + hydrogen sulfide (S) → NCS + c1ccc(Cc2ccsc2)cc1; broken C-C in NCc1cscc1Cc1ccccc1 99.1, S-H in hydrogen sulfide (S) 90.9; formed C-S in NCS 69.1, C-H in c1ccc(Cc2ccsc2)cc1 115.0; ΔH 190.0 - 184.1 = 5.9 kcal/mol

NCc1cscc1F + water (O) → Oc1cscc1F + methylamine (CN); broken C-C in NCc1cscc1F 100.4, O-H in water (O) 118.6; formed C-O in Oc1cscc1F 112.3, C-H in methylamine (CN) 92.7; ΔH 219.0 - 205.0 = 14.0 kcal/mol

Nc1ccsc1 + methane (C) → CNc1ccsc1 + hydrogen ([H][H]); broken N-H in Nc1ccsc1 88.1, C-H in methane (C) 104.7; formed N-C in CNc1ccsc1 70.2, H-H in hydrogen ([H][H]) 104.1; ΔH 192.8 - 174.3 = 18.5 kcal/mol

Nc1cscc1CO + chloromethane (CCl) → methane (C) + Nc1cscc1C(O)Cl; broken H-C in Nc1cscc1CO 86.5, C-Cl in chloromethane (CCl) 83.6; formed H-C in methane (C) 104.7, C-Cl in Nc1cscc1C(O)Cl 75.2; ΔH 170.1 - 179.9 = -9.8 kcal/mol

Nc1cscc1Cc1ccccc1 + bromine (BrBr) → BrCc1ccccc1 + Nc1cscc1Br; broken C-C in Nc1cscc1Cc1ccccc1 95.7, Br-Br in bromine (BrBr) 46.0; formed C-Br in BrCc1ccccc1 58.5, C-Br in Nc1cscc1Br 85.1; ΔH 141.7 - 143.6 = -1.9 kcal/mol

Nc1cscc1F + hydrogen ([H][H]) → ammonia (N) + Fc1ccsc1; broken N-C in Nc1cscc1F 106.2, H-H in hydrogen ([H][H]) 104.1; formed N-H in ammonia (N) 107.2, C-H in Fc1ccsc1 117.2; ΔH 210.3 - 224.4 = -14.1 kcal/mol